# Vibrations, calculated (isolated molecules, harmonic)

## O=C1NC(=O)[C@@H](Br)[C@@H]1Cl, C4H3BrClNO2

Vibrational wavenumbers, cm⁻¹: 47, 129, 151, 157, 205, 274, 393, 537, 591, 616, 655, 669, 692, 793, 852, 882, 935, 1045, 1171, 1201, 1226, 1258, 1300, 1356, 1376, 1823, 1864, 3166, 3176, 3625
Zero-point energy: 46.0 kcal/mol
Entropy at 298.15 K (vibrations below 60 cm^-1 counted as 60): 391.0 J/(mol K)
Rotational constants (GHz): 1.347, 0.679, 0.622

## O=C1NC(=O)[C@H](Br)[C@@H]1Cl, C4H3BrClNO2

Vibrational wavenumbers, cm⁻¹: 50, 134, 143, 171, 208, 334, 408, 505, 543, 631, 640, 653, 717, 747, 859, 897, 967, 1062, 1183, 1194, 1226, 1274, 1302, 1350, 1374, 1824, 1866, 3068, 3167, 3620
Zero-point energy: 45.9 kcal/mol
Entropy at 298.15 K (vibrations below 60 cm^-1 counted as 60): 388.6 J/(mol K)
Rotational constants (GHz): 1.172, 0.963, 0.610